Reaction thermochemistry, computed (gas phase, 298.15 K, ±0.03 eV)

reaction: heat of reaction (eV), Gibbs energy of reaction (eV)
Cc1ccc(C)s1 + O[N+](=O)[O-] → Cc1cc([N+](=O)[O-])c(C)s1 + O: -1.311, -1.257
Cc1ccc(C)s1 + ClCl → Cc1ccc(CCl)s1 + Cl: -1.161, -1.157
Cc1ccc(C)s1 + ClCl → Cc1cc(Cl)c(C)s1 + Cl: -1.248, -1.266
CSc1cc(C#N)ccc1CN + O → CSc1cc(C(N)=O)ccc1CN: -0.781, -0.286
CSc1cc(C#N)ccc1CN + ClCl → CSc1cc(C#N)c(Cl)cc1CN + Cl: -1.185, -1.162
CSc1cc(C#N)ccc1CN + OO → CS(=O)c1cc(C#N)ccc1CN + O: -2.214, -2.134
CSc1cc(C#N)ccc1CN + C → C#N + CSc1cc(C)ccc1CN: 0.368, 0.320
CSc1cc(C#N)ccc1CN + O[N+](=O)[O-] → CSc1cc(C#N)cc([N+](=O)[O-])c1CN + O: -1.114, -1.026
CSc1cc(C#N)ccc1CN + C → CN + CSc1cc(C#N)ccc1C: 0.184, 0.080
CSc1cc(C#N)ccc1CN + ClCl → N#Cc1ccc(CN)c(SCCl)c1 + Cl: -1.196, -1.145
CSc1cc(C#N)ccc1CN + ClCl → CSc1cc(C#N)cc(Cl)c1CN + Cl: -1.217, -1.178
NC(C(=O)NCF)[N+](=O)[O-] + C → CC(N)[N+](=O)[O-] + O=CNCF: 0.156, 0.058
NC(C(=O)NCF)[N+](=O)[O-] + C → CC(=O)NCF + NC[N+](=O)[O-]: 0.137, -0.005
NC(C(=O)NCF)[N+](=O)[O-] + ClCl → NC(Cl)(C(=O)NCF)[N+](=O)[O-] + Cl: -1.092, -1.053
NC(C(=O)NCF)[N+](=O)[O-] + O → NC(C(=O)O)[N+](=O)[O-] + NCF: 0.177, 0.123
NC(C(=O)NCF)[N+](=O)[O-] + ClCl → NC(C(=O)NC(F)Cl)[N+](=O)[O-] + Cl: -1.200, -1.162
NC(C(=O)NCF)[N+](=O)[O-] + 3 [H][H] → NC(N)C(=O)NCF + 2 O: -4.706, -4.551